Distorted molecules, calculated positions (bohr) and forces (hartree/bohr, ±0.00018). Atoms in the order of the SMILES, hydrogens last

# COC[C@@H](C)N=[N+]=[N-]

Energy above the relaxed shape: 0.2786 hartree

Positions:
C1 0.133 -0.649 4.720
O2 -0.563 -1.134 2.311
C3 -0.366 0.674 0.478
C4 -0.347 0.192 -2.165
C5 -0.379 2.332 -3.804
N6 1.551 -2.037 -2.686
N7 1.324 -3.782 -2.040
N8 1.126 -5.697 -1.283
H9 1.752 -0.112 5.086
H10 -1.303 0.909 5.407
H11 -0.606 -2.133 6.002
H12 1.849 1.657 1.080
H13 -1.544 2.262 0.906
H14 -2.369 -0.831 -2.088
H15 1.829 3.367 -3.600
H16 -1.154 3.926 -3.165
H17 -0.211 1.570 -5.577

Forces:
C1 -0.2232 -0.0042 0.0245
O2 -0.0175 -0.0655 -0.0544
C3 0.1206 0.0890 0.0973
C4 -0.0613 -0.1200 0.0283
C5 0.1464 0.0000 0.0049
N6 0.0705 0.7233 -0.2647
N7 -0.0767 -0.5393 0.2090
N8 -0.0145 -0.1442 0.0496
H9 0.1691 0.0483 0.0256
H10 0.0308 -0.0116 -0.0055
H11 0.0172 -0.0035 -0.0160
H12 -0.0508 -0.0157 -0.0241
H13 -0.0180 0.0116 0.0003
H14 0.0328 0.0091 -0.0257
H15 -0.0475 -0.0346 -0.0051
H16 -0.0605 0.0521 0.0107
H17 -0.0175 0.0050 -0.0545

# OB(O)C=C=Cc1ccncc1

Energy above the relaxed shape: 0.3987 hartree

Positions:
O1 0.405 0.992 -8.494
B2 0.512 0.440 -6.485
O3 -0.114 -2.138 -5.942
C4 2.024 1.820 -4.439
C5 2.155 1.144 -1.830
C6 2.039 -0.504 0.322
C7 0.229 -0.544 2.142
C8 0.940 -1.606 4.369
C9 -1.162 -1.330 6.604
N10 -3.169 -0.653 6.275
C11 -3.383 0.688 4.007
C12 -1.994 0.621 2.393
H13 0.872 3.038 -8.784
H14 0.007 -2.446 -4.173
H15 2.936 3.430 -4.102
H16 3.940 -1.655 0.820
H17 2.762 -2.792 4.783
H18 -0.689 -2.425 8.068
H19 -5.455 1.916 3.554
H20 -2.081 1.705 0.399

Forces:
O1 -0.0169 0.2335 -0.4421
B2 0.0419 -0.1789 0.4072
O3 -0.0066 0.0255 -0.0032
C4 -0.0175 -0.0529 0.1352
C5 -0.0244 -0.0716 -0.0185
C6 0.0914 0.0286 -0.1152
C7 0.0662 -0.0570 0.0961
C8 -0.0062 -0.0229 0.0713
C9 0.2902 -0.1107 -0.0498
N10 -0.2512 0.1219 -0.0462
C11 -0.3652 0.0538 0.2757
C12 0.2074 0.0714 -0.4037
H13 -0.0193 -0.0944 0.0050
H14 0.0022 -0.0032 0.0065
H15 0.0353 0.0859 -0.0302
H16 -0.0473 0.0284 -0.0184
H17 -0.0371 0.0287 -0.0094
H18 0.0203 -0.0352 0.0668
H19 0.0615 -0.0396 0.0269
H20 -0.0246 -0.0113 0.0459